**Electron affinities of radicals, computed (gas phase, 298.15 K, from a machine-learned potential, ±0.019 eV)**

radical: anion, electron affinity (eV)
- CC(C)COC(=O)c1cccc([NH])c1: CC(C)COC(=O)c1cccc([NH-])c1, 1.916
- [O]Nc1ncc[nH]1: [O-]Nc1ncc[nH]1, 1.224
- O[N]c1ncc[nH]1: O[N-]c1ncc[nH]1, 1.357
- ONC1=NC=C[N]1: ONc1ncc[n-]1, 2.349
- [C]#Cc1nccc(OC)n1: [C-]#Cc1nccc(OC)n1, 3.513